Vibrations (computed, isolated molecules, harmonic):

C#Cc1cccc(CCCc2cc(Cl)cn2[C@@H](C)CN(C)C)c1, C20H25ClN2

Vibrational wavenumbers, cm⁻¹: 12, 14, 32, 43, 52, 56, 66, 88, 132, 133, 138, 156, 177, 193, 200, 229, 242, 252, 266, 284, 306, 316, 351, 363, 384, 396, 410, 425, 437, 462, 471, 486, 523, 530, 537, 548, 600, 617, 626, 628, 659, 689, 708, 715, 730, 740, 794, 809, 829, 863, 869, 914, 916, 918, 934, 947, 962, 998, 1004, 1017, 1018, 1044, 1067, 1078, 1080, 1106, 1117, 1122, 1125, 1141, 1155, 1171, 1183, 1186, 1193, 1202, 1207, 1232, 1265, 1296, 1305, 1307, 1308, 1331, 1340, 1342, 1368, 1371, 1383, 1392, 1408, 1417, 1443, 1445, 1460, 1467, 1471, 1487, 1490, 1492, 1493, 1493, 1500, 1503, 1508, 1510, 1517, 1519, 1538, 1591, 1628, 1649, 2164, 2939, 2943, 2949, 3029, 3036, 3042, 3043, 3068, 3070, 3078, 3084, 3090, 3092, 3108, 3124, 3127, 3129, 3154, 3178, 3179, 3194, 3209, 3258, 3276, 3462
Zero-point energy: 1069 kJ/mol
Entropy at 298.15 K (vibrations below 60 cm^-1 counted as 60): 673.9 J/(mol K)
Rotational constants (GHz): 0.334, 0.126, 0.107

C#Cc1cccc(Cc2c(C=C)coc2C#Cc2nnon2)n1, C17H10N4O2

Vibrational wavenumbers, cm⁻¹: 11, 17, 18, 37, 52, 66, 100, 111, 134, 135, 148, 176, 224, 248, 257, 297, 308, 350, 360, 377, 438, 460, 472, 487, 504, 545, 558, 564, 598, 636, 647, 652, 658, 665, 674, 676, 720, 728, 744, 748, 776, 802, 813, 838, 902, 924, 938, 943, 953, 1006, 1010, 1014, 1021, 1045, 1063, 1089, 1110, 1152, 1174, 1196, 1218, 1241, 1253, 1270, 1278, 1286, 1327, 1336, 1348, 1433, 1452, 1464, 1478, 1482, 1489, 1546, 1579, 1619, 1629, 1640, 1698, 2171, 2294, 3046, 3115, 3150, 3164, 3188, 3203, 3218, 3255, 3275, 3463
Zero-point energy: 610 kJ/mol
Entropy at 298.15 K (vibrations below 60 cm^-1 counted as 60): 610.4 J/(mol K)
Rotational constants (GHz): 0.358, 0.141, 0.108

C#Cc1cccc(Cc2cc(OC)n(COc3cnnnc3)n2)c1, C17H15N5O2

Vibrational wavenumbers, cm⁻¹: 18, 20, 30, 41, 53, 67, 84, 117, 128, 132, 146, 167, 185, 201, 216, 259, 288, 300, 331, 357, 374, 393, 412, 451, 470, 506, 526, 530, 552, 561, 573, 591, 642, 650, 658, 665, 667, 702, 707, 733, 751, 775, 776, 811, 837, 856, 904, 918, 928, 938, 951, 954, 973, 993, 1005, 1016, 1023, 1046, 1068, 1075, 1099, 1107, 1152, 1169, 1184, 1188, 1199, 1202, 1225, 1233, 1260, 1281, 1298, 1301, 1335, 1344, 1361, 1384, 1422, 1435, 1441, 1460, 1467, 1481, 1496, 1502, 1503, 1518, 1520, 1561, 1580, 1605, 1623, 1629, 1649, 2167, 3040, 3057, 3102, 3108, 3115, 3172, 3176, 3177, 3188, 3192, 3197, 3209, 3222, 3275, 3454
Zero-point energy: 785 kJ/mol
Entropy at 298.15 K (vibrations below 60 cm^-1 counted as 60): 629.7 J/(mol K)
Rotational constants (GHz): 0.256, 0.243, 0.147

C#Cc1cccc(F)c1CNc1cccc2cncc(C#N)c12, C19H12FN3

Vibrational wavenumbers, cm⁻¹: 22, 30, 60, 78, 100, 124, 147, 162, 166, 183, 193, 212, 264, 272, 333, 357, 380, 391, 392, 431, 442, 477, 480, 492, 510, 521, 542, 560, 568, 585, 591, 608, 623, 652, 658, 670, 680, 690, 746, 770, 800, 803, 810, 818, 840, 891, 915, 924, 930, 976, 987, 991, 1002, 1037, 1061, 1085, 1131, 1138, 1173, 1179, 1200, 1218, 1245, 1257, 1272, 1275, 1281, 1320, 1330, 1369, 1387, 1397, 1420, 1434, 1487, 1495, 1502, 1503, 1518, 1573, 1613, 1621, 1627, 1654, 1656, 2163, 2266, 3074, 3127, 3155, 3188, 3192, 3199, 3204, 3212, 3221, 3238, 3451, 3620
Zero-point energy: 686 kJ/mol
Entropy at 298.15 K (vibrations below 60 cm^-1 counted as 60): 575.2 J/(mol K)
Rotational constants (GHz): 0.436, 0.202, 0.160